Computed conformers (gas phase, atoms numbered as in the SMILES, hydrogens last, ±0.1 kcal/mol):

**O=C(O)[C@H](Nc1ccc(F)cc1)[C@H]1CO1**

conformer: shape, relative energy (kcal/mol)
1: O1-C2-O3-H16 178°; O1-C2-C4-N5 -164°; C2-C4-N5-C6 87°; C4-N5-C6-C7 156°; C2-C4-C13-C14 83°; hydrogen bond N5-H···O15 2.15 Å, 0.00
2: O1-C2-O3-H16 173°; O1-C2-C4-N5 -9°; C2-C4-N5-C6 142°; C4-N5-C6-C7 -153°; C2-C4-C13-C14 -126°; hydrogen bond O3-H···O15 1.83 Å; hydrogen bond N5-H···O1 2.08 Å, 0.88
3: O1-C2-O3-H16 1°; O1-C2-C4-N5 -153°; C2-C4-N5-C6 75°; C4-N5-C6-C7 -17°; C2-C4-C13-C14 84°; hydrogen bond N5-H···O15 2.16 Å, 1.70

**OC[C@H](Cl)CC1CC1**

1: H9-O1-C2-C3 58°; O1-C2-C3-Cl4 -61°; C2-C3-C5-C6 -174°; C3-C5-C6-C7 80°, 0.00
2: H9-O1-C2-C3 -60°; O1-C2-C3-Cl4 66°; C2-C3-C5-C6 -63°; C3-C5-C6-C7 -148°, 0.28
3: H9-O1-C2-C3 57°; O1-C2-C3-Cl4 -61°; C2-C3-C5-C6 -67°; C3-C5-C6-C7 -147°, 0.39
4: H9-O1-C2-C3 57°; O1-C2-C3-Cl4 -61°; C2-C3-C5-C6 -175°; C3-C5-C6-C7 -163°, 0.70
5: H9-O1-C2-C3 -61°; O1-C2-C3-Cl4 64°; C2-C3-C5-C6 -174°; C3-C5-C6-C7 -162°, 0.98

**CC(=O)c1cccc(-c2ccc(F)cc2)c1**

1: C1-C2-C4-C5 -1°; C7-C8-C9-C10 38°, 0.00
2: C1-C2-C4-C5 -178°; C7-C8-C9-C10 -140°, 0.13
3: C1-C2-C4-C5 180°; C7-C8-C9-C10 91°, 2.23